Proton affinities (calculated, gas phase, 298.15 K, machine-learned potential, ±2 kJ/mol)

**O=C(CS)c1cccc([N+](=O)[O-])c1**

{"ion_formed": "O=[N+]([O-])c1cccc(C(=[OH+])CS)c1", "atom": "O", "proton_affinity_kj_per_mol": 807.4}
{"ion_formed": "O=C(C[SH2+])c1cccc([N+](=O)[O-])c1", "atom": "S", "proton_affinity_kj_per_mol": 782.5}

**O=CCCCCBr**

{"ion_formed": "[OH+]=CCCCCBr", "atom": "O", "proton_affinity_kj_per_mol": 817.2}